Conformers, calculated (gas phase, atoms numbered as in the SMILES, hydrogens last, ±0.1 kcal/mol)

C#CCOC(=O)NCC:

{"conformer": "1", "shape": "C2-C3-O4-C5 -179°; C3-O4-C5-O6 1°; O4-C5-N7-C8 -172°; C5-N7-C8-C9 81°", "relative_energy_kcal_per_mol": 0.00}
{"conformer": "2", "shape": "C2-C3-O4-C5 84°; C3-O4-C5-O6 6°; O4-C5-N7-C8 173°; C5-N7-C8-C9 -77°", "relative_energy_kcal_per_mol": 0.00}
{"conformer": "3", "shape": "C2-C3-O4-C5 -83°; C3-O4-C5-O6 -7°; O4-C5-N7-C8 172°; C5-N7-C8-C9 -82°", "relative_energy_kcal_per_mol": 0.10}
{"conformer": "4", "shape": "C2-C3-O4-C5 -178°; C3-O4-C5-O6 1°; O4-C5-N7-C8 -172°; C5-N7-C8-C9 -162°", "relative_energy_kcal_per_mol": 0.53}

18
C#CCOC(=O)NCC conformer 1, 0.00 kcal/mol
C -0.9688 4.3397 1.2672
C -0.3495 3.3106 1.1878
C 0.4195 2.0750 1.1186
O -0.1372 1.2670 0.0764
C 0.4906 0.0729 -0.0647
O 1.4137 -0.2906 0.6283
N -0.0502 -0.6219 -1.0893
C 0.3333 -1.9994 -1.3301
C -0.3972 -2.9851 -0.4334
H -1.5160 5.2466 1.3335
H 0.3742 1.5369 2.0638
H 1.4660 2.2822 0.9018
H -0.8930 -0.2546 -1.4918
H 1.4063 -2.0656 -1.1662
H 0.1430 -2.2148 -2.3802
H -1.4738 -2.9311 -0.5922
H -0.0719 -4.0037 -0.6413
H -0.1889 -2.7641 0.6117

18
C#CCOC(=O)NCC conformer 2, 0.00 kcal/mol
C -0.2507 2.9730 2.1599
C -0.6539 2.6884 1.0616
C -1.1425 2.3546 -0.2749
O -0.2811 1.4250 -0.9346
C -0.5132 0.1238 -0.6113
O -1.4286 -0.2517 0.0826
N 0.4037 -0.6711 -1.2043
C 0.4601 -2.0862 -0.8887
C 1.1208 -2.3704 0.4501
H 0.0998 3.2169 3.1317
H -1.1463 3.2389 -0.9058
H -2.1467 1.9419 -0.2119
H 1.1943 -0.2174 -1.6236
H -0.5617 -2.4591 -0.8898
H 0.9946 -2.5790 -1.6990
H 0.5711 -1.8761 1.2486
H 1.1313 -3.4413 0.6498
H 2.1490 -2.0102 0.4597

18
C#CCOC(=O)NCC conformer 3, 0.10 kcal/mol
C 3.9573 0.9463 -0.7238
C 3.2348 0.1021 -0.2600
C 2.3654 -0.9323 0.2962
O 1.1089 -0.9857 -0.3813
C 0.1956 -0.0812 0.0646
O 0.3584 0.6309 1.0273
N -0.8983 -0.1010 -0.7257
C -2.0877 0.6436 -0.3616
C -2.9603 -0.0857 0.6463
H 4.5885 1.6964 -1.1303
H 2.2027 -0.7526 1.3563
H 2.8090 -1.9134 0.1531
H -0.9401 -0.8113 -1.4327
H -2.6403 0.8482 -1.2771
H -1.7567 1.5953 0.0472
H -2.4024 -0.2651 1.5633
H -3.8401 0.5091 0.8890
H -3.2945 -1.0436 0.2492

18
C#CCOC(=O)NCC conformer 4, 0.53 kcal/mol
C 3.3166 -2.0978 -2.5744
C 2.2112 -1.6815 -2.3430
C 0.8605 -1.1913 -2.1015
O 0.8316 -0.6010 -0.7980
C -0.3963 -0.1430 -0.4475
O -1.3760 -0.2298 -1.1517
N -0.3496 0.4319 0.7745
C -1.5654 0.8396 1.4521
C -1.2417 1.8211 2.5602
H 4.2926 -2.4645 -2.7735
H 0.5804 -0.4488 -2.8467
H 0.1388 -2.0046 -2.1522
H 0.4925 0.3030 1.3064
H -2.2161 1.2915 0.7074
H -2.0908 -0.0296 1.8546
H -0.5646 1.3776 3.2908
H -2.1504 2.1097 3.0840
H -0.7732 2.7175 2.1583

C#C/C=C/C=C/OC:

{"conformer": "1", "shape": "C3-C4-C5-C6 -180°; C5-C6-O7-C8 0°", "relative_energy_kcal_per_mol": 0.00}
{"conformer": "2", "shape": "C3-C4-C5-C6 -179°; C5-C6-O7-C8 -173°", "relative_energy_kcal_per_mol": 1.89}
{"conformer": "3", "shape": "C3-C4-C5-C6 -34°; C5-C6-O7-C8 -2°", "relative_energy_kcal_per_mol": 3.29}
{"conformer": "4", "shape": "C3-C4-C5-C6 32°; C5-C6-O7-C8 -165°", "relative_energy_kcal_per_mol": 5.12}

16
C#C/C=C/C=C/OC conformer 1, 0.00 kcal/mol
C -2.0007 -1.2687 3.8587
C -1.5311 -1.1588 2.7504
C -0.9904 -1.0566 1.4398
C -0.3599 0.0442 0.9870
C 0.1953 0.1639 -0.3408
C 0.8124 1.2949 -0.7241
O 1.3797 1.5625 -1.9146
C 1.3206 0.5253 -2.8778
H -2.4108 -1.3565 4.8334
H -1.1026 -1.9179 0.7926
H -0.2579 0.8955 1.6503
H 0.1008 -0.6809 -1.0088
H 0.9064 2.1388 -0.0544
H 1.8195 0.9044 -3.7623
H 0.2849 0.2765 -3.1137
H 1.8339 -0.3668 -2.5157

16
C#C/C=C/C=C/OC conformer 2, 1.89 kcal/mol
C 0.9431 1.8911 -4.1746
C 1.1114 1.4821 -3.0496
C 1.3382 1.0070 -1.7295
C 0.3600 0.5084 -0.9479
C 0.5769 0.0148 0.3881
C -0.4257 -0.4855 1.1239
O -0.2301 -0.9365 2.3821
C -1.3626 -1.5687 2.9571
H 0.7837 2.2506 -5.1601
H 2.3534 1.0568 -1.3556
H -0.6495 0.4670 -1.3412
H 1.5745 0.0442 0.8075
H -1.4426 -0.5380 0.7468
H -1.0955 -1.8158 3.9786
H -1.6136 -2.4809 2.4147
H -2.2219 -0.8966 2.9597

16
C#C/C=C/C=C/OC conformer 3, 3.29 kcal/mol
C -4.0807 -1.3132 -1.2970
C -2.9677 -1.1031 -0.8762
C -1.6599 -0.8862 -0.3588
C -0.8559 0.1044 -0.7864
C 0.4627 0.4023 -0.2386
C 0.7432 0.2387 1.0639
O 1.9206 0.4511 1.6840
C 2.9955 0.8529 0.8539
H -5.0586 -1.4907 -1.6693
H -1.3163 -1.5721 0.4059
H -1.2041 0.7294 -1.6003
H 1.2031 0.8032 -0.9159
H -0.0107 -0.0822 1.7694
H 3.8611 0.9445 1.5003
H 2.7830 1.8145 0.3839
H 3.1846 0.1065 0.0810

16
C#C/C=C/C=C/OC conformer 4, 5.12 kcal/mol
C -1.3923 1.6613 -3.8702
C -1.1858 1.2008 -2.7722
C -0.9495 0.6293 -1.4908
C -0.5879 1.3580 -0.4176
C -0.2596 0.8094 0.8892
C 0.3202 -0.3866 1.0487
O 0.5535 -0.9095 2.2737
C 1.4608 -2.0004 2.2706
H -1.5742 2.0755 -4.8302
H -1.0851 -0.4413 -1.3987
H -0.5331 2.4344 -0.5267
H -0.4623 1.4069 1.7683
H 0.6268 -0.9945 0.2025
H 1.5134 -2.3649 3.2906
H 2.4512 -1.6798 1.9454
H 1.1041 -2.7985 1.6175

C#C/C=C\C=C/OC:

{"conformer": "1", "shape": "C3-C4-C5-C6 -179°; C5-C6-O7-C8 -173°", "relative_energy_kcal_per_mol": 0.00}
{"conformer": "2", "shape": "C3-C4-C5-C6 -180°; C5-C6-O7-C8 0°", "relative_energy_kcal_per_mol": 2.88}
{"conformer": "3", "shape": "C3-C4-C5-C6 44°; C5-C6-O7-C8 -159°", "relative_energy_kcal_per_mol": 5.11}
{"conformer": "4", "shape": "C3-C4-C5-C6 -49°; C5-C6-O7-C8 -23°", "relative_energy_kcal_per_mol": 6.29}

16
C#C/C=C\C=C/OC conformer 1, 0.00 kcal/mol
C -2.5041 -2.6993 1.7504
C -1.7371 -2.5081 0.8359
C -0.8371 -2.3018 -0.2465
C -0.1788 -1.1431 -0.4612
C -0.2928 0.0251 0.3769
C 0.3577 1.1743 0.1386
O 1.1652 1.3374 -0.9352
C 1.8806 2.5621 -0.9415
H -3.1791 -2.8674 2.5519
H -0.6891 -3.1326 -0.9223
H 0.4837 -1.0788 -1.3133
H -0.9330 -0.0155 1.2460
H 0.2572 2.0330 0.7925
H 2.4270 2.5994 -1.8775
H 1.1970 3.4105 -0.8866
H 2.5827 2.6048 -0.1081

16
C#C/C=C\C=C/OC conformer 2, 2.88 kcal/mol
C 0.1611 -1.3355 -3.5644
C -0.3010 -1.3581 -2.4475
C -0.8599 -1.4052 -1.1406
C -0.4944 -0.5851 -0.1301
C 0.5164 0.4397 -0.2743
C 1.0265 1.3481 0.5822
O 0.7786 1.6272 1.8758
C -0.1989 0.8714 2.5661
H 0.5668 -1.3150 -4.5450
H -1.6224 -2.1515 -0.9667
H -0.9986 -0.7286 0.8114
H 0.9601 0.5006 -1.2602
H 1.7928 2.0180 0.2191
H -0.2249 1.2694 3.5750
H -1.1785 0.9875 2.1022
H 0.0762 -0.1829 2.5970

16
C#C/C=C\C=C/OC conformer 3, 5.11 kcal/mol
C -2.1684 1.2212 0.2348
C -1.6865 0.2954 0.8447
C -1.1916 -0.8019 1.6015
C -0.2724 -1.6914 1.1803
C 0.4389 -1.6848 -0.0924
C 0.9944 -0.6216 -0.6884
O 1.0432 0.5995 -0.1192
C 1.2269 1.6589 -1.0418
H -2.5896 2.0331 -0.3033
H -1.6376 -0.9427 2.5772
H -0.0676 -2.5270 1.8388
H 0.5879 -2.6359 -0.5853
H 1.4949 -0.7159 -1.6473
H 1.4006 2.5567 -0.4586
H 2.0903 1.4676 -1.6828
H 0.3367 1.7890 -1.6582

16
C#C/C=C\C=C/OC conformer 4, 6.29 kcal/mol
C 2.4952 -0.1976 0.8725
C 1.5345 0.5344 0.9087
C 0.4124 1.4077 0.9462
C -0.8679 0.9923 0.8920
C -1.3153 -0.3950 0.8099
C -0.9354 -1.3965 -0.0026
O -0.1695 -1.3904 -1.1098
C -0.0516 -0.1788 -1.8430
H 3.3344 -0.8472 0.8480
H 0.6208 2.4640 1.0524
H -1.6355 1.7470 1.0173
H -2.0568 -0.6875 1.5436
H -1.2963 -2.3970 0.1949
H 0.7313 0.4573 -1.4390
H -1.0001 0.3585 -1.8330
H 0.1997 -0.4712 -2.8580

CC(=O)N[C@H]1C[C@](C)(N)C[C@H](NN)[C@H](OC(F)(F)F)O1:

{"conformer": "1", "shape": "C1-C2-N4-C5 170°; C2-N4-C5-C6 155°; C6-C7-N9-H31 -173°; C10-C11-N12-N13 64°; C11-N12-N13-H37 147°", "relative_energy_kcal_per_mol": 0.00}
{"conformer": "2", "shape": "C1-C2-N4-C5 176°; C2-N4-C5-C6 78°; C6-C7-N9-H31 66°; C10-C11-N12-N13 165°; C11-N12-N13-H37 -29°", "relative_energy_kcal_per_mol": 0.08}
{"conformer": "3", "shape": "C1-C2-N4-C5 172°; C2-N4-C5-C6 70°; C6-C7-N9-H31 171°; C10-C11-N12-N13 68°; C11-N12-N13-H37 -34°", "relative_energy_kcal_per_mol": 0.89}
{"conformer": "4", "shape": "C1-C2-N4-C5 -166°; C2-N4-C5-C6 -50°; C6-C7-N9-H31 -61°; C10-C11-N12-N13 66°; C11-N12-N13-H37 147°", "relative_energy_kcal_per_mol": 1.97}
{"conformer": "5", "shape": "C1-C2-N4-C5 -173°; C2-N4-C5-C6 -57°; C6-C7-N9-H31 67°; C10-C11-N12-N13 64°; C11-N12-N13-H37 90°", "relative_energy_kcal_per_mol": 2.68}

CC(=O)N[C@H]1C[C@](C)(N)C[C@H](NN)[C@@H](OC(F)(F)F)O1:

{"conformer": "1", "shape": "C1-C2-N4-C5 178°; C2-N4-C5-C6 82°; C6-C7-N9-H31 175°; C10-C11-N12-N13 -179°; C11-N12-N13-H37 -148°; hydrogen bond N12-H···N9 2.18 Å", "relative_energy_kcal_per_mol": 0.00}
{"conformer": "2", "shape": "C1-C2-N4-C5 175°; C2-N4-C5-C6 82°; C6-C7-N9-H31 -58°; C10-C11-N12-N13 68°; C11-N12-N13-H37 90°", "relative_energy_kcal_per_mol": 5.63}
{"conformer": "3", "shape": "C1-C2-N4-C5 169°; C2-N4-C5-C6 158°; C6-C7-N9-H31 54°; C10-C11-N12-N13 150°; C11-N12-N13-H37 -157°", "relative_energy_kcal_per_mol": 5.83}
{"conformer": "4", "shape": "C1-C2-N4-C5 -16°; C2-N4-C5-C6 165°; C6-C7-N9-H31 58°; C10-C11-N12-N13 67°; C11-N12-N13-H37 90°", "relative_energy_kcal_per_mol": 5.94}
{"conformer": "5", "shape": "C1-C2-N4-C5 -16°; C2-N4-C5-C6 161°; C6-C7-N9-H31 170°; C10-C11-N12-N13 -54°; C11-N12-N13-H37 -149°", "relative_energy_kcal_per_mol": 6.64}

CC(=O)N[C@H]1C[C@@](C)(N)C[C@H](NN)[C@@H](OC(F)(F)F)O1:

{"conformer": "1", "shape": "C1-C2-N4-C5 169°; C2-N4-C5-C6 162°; C6-C7-N9-H31 61°; C10-C11-N12-N13 72°; C11-N12-N13-H37 89°", "relative_energy_kcal_per_mol": 0.00}
{"conformer": "2", "shape": "C1-C2-N4-C5 177°; C2-N4-C5-C6 84°; C6-C7-N9-H31 -178°; C10-C11-N12-N13 173°; C11-N12-N13-H37 -83°", "relative_energy_kcal_per_mol": 2.57}
{"conformer": "3", "shape": "C1-C2-N4-C5 167°; C2-N4-C5-C6 161°; C6-C7-N9-H31 61°; C10-C11-N12-N13 -56°; C11-N12-N13-H37 -89°", "relative_energy_kcal_per_mol": 2.70}
{"conformer": "4", "shape": "C1-C2-N4-C5 -18°; C2-N4-C5-C6 166°; C6-C7-N9-H31 -63°; C10-C11-N12-N13 166°; C11-N12-N13-H37 154°", "relative_energy_kcal_per_mol": 3.71}
{"conformer": "5", "shape": "C1-C2-N4-C5 173°; C2-N4-C5-C6 148°; C6-C7-N9-H31 172°; C10-C11-N12-N13 166°; C11-N12-N13-H37 89°; hydrogen bond N4-H···N9 2.17 Å", "relative_energy_kcal_per_mol": 3.98}